Bond dissociation enthalpy by substituent (computed, gas phase, 298.15 K, ±2 kJ/mol):

substituent    molecule                   product                             bond dissociation enthalpy (kJ/mol)
amino          NCC([SiH3])=S              N[CH]C([SiH3])=S + [H]              255
isopropenyl    C=C(C)CC([SiH3])=S         C=C(C)[CH]C([SiH3])=S + [H]         321
4-cyanophenyl  N#Cc1ccc(CC([SiH3])=S)cc1  N#Cc1ccc([CH]C([SiH3])=S)cc1 + [H]  321
propargyl      C#CCCC([SiH3])=S           C#CC[CH]C([SiH3])=S + [H]           328
methoxymethyl  COCCC([SiH3])=S            COC[CH]C([SiH3])=S + [H]            338
H              CC([SiH3])=S               [CH2]C([SiH3])=S + [H]              340

substituent                molecule                        product                                  bond dissociation enthalpy (kJ/mol)
2-thienyl                  CC(=O)OCc1cccs1                 CC([O])=O + [CH2]c1cccs1                 307
vinyl                      C=CCOC(C)=O                     [CH2]C=C + CC([O])=O                     307
propynyl                   CC#CCOC(C)=O                    [CH2]C#CC + CC([O])=O                    312
4-nitrophenyl              CC(=O)OCc1ccc([N+](=O)[O-])cc1  CC([O])=O + [CH2]c1ccc([N+](=O)[O-])cc1  314
isopropenyl                C=C(C)COC(C)=O                  [CH2]C(=C)C + CC([O])=O                  314
4-(trifluoromethyl)phenyl  CC(=O)OCc1ccc(C(F)(F)F)cc1      CC([O])=O + [CH2]c1ccc(C(F)(F)F)cc1      317
4-methoxyphenyl            COc1ccc(COC(C)=O)cc1            [CH2]c1ccc(OC)cc1 + CC([O])=O            319
mercapto                   CC(=O)OCS                       CC([O])=O + [CH2]S                       347
dihydroxyboryl             CC(=O)OCB(O)O                   CC([O])=O + [CH2]B(O)O                   350
chloro                     CC(=O)OCCl                      CC([O])=O + [CH2]Cl                      353
methylsulfinyl             CC(=O)OCS(C)=O                  CC([O])=O + [CH2]S(C)=O                  355
amino                      CC(=O)OCN                       CC([O])=O + [CH2]N                       363
H                          COC(C)=O                        [CH3] + CC([O])=O                        365
nitro                      CC(=O)OC[N+](=O)[O-]            CC([O])=O + [CH2][N+](=O)[O-]            366
chloromethyl               CC(=O)OCCCl                     CC([O])=O + [CH2]CCl                     367
methyl                     CCOC(C)=O                       [CH2]C + CC([O])=O                       373
ethyl                      CCCOC(C)=O                      [CH2]CC + CC([O])=O                      374
benzyl                     CC(=O)OCCc1ccccc1               CC([O])=O + [CH2]Cc1ccccc1               376
trifluoromethoxy           CC(=O)OCOC(F)(F)F               CC([O])=O + [CH2]OC(F)(F)F               378
2-hydroxyethyl             CC(=O)OCCCO                     CC([O])=O + [CH2]CCO                     387

substituent      molecule                           product                                    bond dissociation enthalpy (kJ/mol)
carbamoyl        CC(=O)NC1CCN(C(N)=O)C(=O)C1        CC(=O)N[C]1CCN(C(N)=O)C(=O)C1 + [H]        390
methoxycarbonyl  COC(=O)N1CCC(NC(C)=O)CC1=O         COC(=O)N1CC[C](NC(C)=O)CC1=O + [H]         391
isopropyl        CC(=O)NC1CCN(C(C)C)C(=O)C1         CC(=O)N[C]1CCN(C(C)C)C(=O)C1 + [H]         397
H                CC(=O)NC1CCNC(=O)C1                CC(=O)N[C]1CCNC(=O)C1 + [H]                397
cyclopropyl      CC(=O)NC1CCN(C2CC2)C(=O)C1         CC(=O)N[C]1CCN(C2CC2)C(=O)C1 + [H]         397
aminomethyl      CC(=O)NC1CCN(CN)C(=O)C1            CC(=O)N[C]1CCN(CN)C(=O)C1 + [H]            397
amino            CC(=O)NC1CCN(N)C(=O)C1             CC(=O)N[C]1CCN(N)C(=O)C1 + [H]             397
methylthio       CSN1CCC(NC(C)=O)CC1=O              CSN1CC[C](NC(C)=O)CC1=O + [H]              397
methyl           CC(=O)NC1CCN(C)C(=O)C1             CC(=O)N[C]1CCN(C)C(=O)C1 + [H]             397
cyano            CC(=O)NC1CCN(C#N)C(=O)C1           CC(=O)N[C]1CCN(C#N)C(=O)C1 + [H]           398
ethyl            CCN1CCC(NC(C)=O)CC1=O              CCN1CC[C](NC(C)=O)CC1=O + [H]              398
dimethylamino    CC(=O)NC1CCN(N(C)C)C(=O)C1         CC(=O)N[C]1CCN(N(C)C)C(=O)C1 + [H]         398
tert-butyl       CC(=O)NC1CCN(C(C)(C)C)C(=O)C1      CC(=O)N[C]1CCN(C(C)(C)C)C(=O)C1 + [H]      399
bromo            CC(=O)NC1CCN(Br)C(=O)C1            CC(=O)N[C]1CCN(Br)C(=O)C1 + [H]            399
chloro           CC(=O)NC1CCN(Cl)C(=O)C1            CC(=O)N[C]1CCN(Cl)C(=O)C1 + [H]            399
nitro            CC(=O)NC1CCN([N+](=O)[O-])C(=O)C1  CC(=O)N[C]1CCN([N+](=O)[O-])C(=O)C1 + [H]  400
fluoro           CC(=O)NC1CCN(F)C(=O)C1             CC(=O)N[C]1CCN(F)C(=O)C1 + [H]             400
trifluoromethyl  CC(=O)NC1CCN(C(F)(F)F)C(=O)C1      CC(=O)N[C]1CCN(C(F)(F)F)C(=O)C1 + [H]      401
benzyl           CC(=O)NC1CCN(Cc2ccccc2)C(=O)C1     CC(=O)N[C]1CCN(Cc2ccccc2)C(=O)C1 + [H]     403
acetoxy          CC(=O)NC1CCN(OC(C)=O)C(=O)C1       CC(=O)N[C]1CCN(OC(C)=O)C(=O)C1 + [H]       409